**Bond dissociation enthalpy by substituent, computed (isolated molecules, 298.15 K, machine-learned potential, ±0.6 kcal/mol)**

substituent: molecule; product; bond dissociation enthalpy (kcal/mol)
ethyl: CCNC(C(=O)O)c1ccc(C#N)cc1; CCN[CH]c1ccc(C#N)cc1 + O=[C]O; 69.3
H: N#Cc1ccc(C(N)C(=O)O)cc1; N#Cc1ccc([CH]N)cc1 + O=[C]O; 69.8
methoxymethyl: COCNC(C(=O)O)c1ccc(C#N)cc1; COCN[CH]c1ccc(C#N)cc1 + O=[C]O; 71.3
cyanomethyl: N#CCNC(C(=O)O)c1ccc(C#N)cc1; N#CCN[CH]c1ccc(C#N)cc1 + O=[C]O; 71.9
propargyl: C#CCNC(C(=O)O)c1ccc(C#N)cc1; C#CCN[CH]c1ccc(C#N)cc1 + O=[C]O; 72.0
acetamido: CC(=O)NNC(C(=O)O)c1ccc(C#N)cc1; CC(=O)NN[CH]c1ccc(C#N)cc1 + O=[C]O; 74.9
cyano: N#CNC(C(=O)O)c1ccc(C#N)cc1; N#CN[CH]c1ccc(C#N)cc1 + O=[C]O; 75.2

dimethylamino: CN(C)CNC(=O)C(N)c1ccccc1; CN(C)C[N]C(=O)C(N)c1ccccc1 + [H]; 107.6
phenyl: NC(C(=O)NCc1ccccc1)c1ccccc1; NC(C(=O)[N]Cc1ccccc1)c1ccccc1 + [H]; 107.9
cyclopropyl: NC(C(=O)NCC1CC1)c1ccccc1; NC(C(=O)[N]CC1CC1)c1ccccc1 + [H]; 108.1
methylthio: CSCNC(=O)C(N)c1ccccc1; CSC[N]C(=O)C(N)c1ccccc1 + [H]; 108.1
H: CNC(=O)C(N)c1ccccc1; C[N]C(=O)C(N)c1ccccc1 + [H]; 108.5
tert-butyl: CC(C)(C)CNC(=O)C(N)c1ccccc1; CC(C)(C)C[N]C(=O)C(N)c1ccccc1 + [H]; 108.9
methyl: CCNC(=O)C(N)c1ccccc1; CC[N]C(=O)C(N)c1ccccc1 + [H]; 108.9
aminomethyl: NCCNC(=O)C(N)c1ccccc1; NCC[N]C(=O)C(N)c1ccccc1 + [H]; 109.4
vinyl: C=CCNC(=O)C(N)c1ccccc1; C=CC[N]C(=O)C(N)c1ccccc1 + [H]; 109.5
ethyl: CCCNC(=O)C(N)c1ccccc1; CCC[N]C(=O)C(N)c1ccccc1 + [H]; 109.7
hydroxymethyl: NC(C(=O)NCCO)c1ccccc1; NC(C(=O)[N]CCO)c1ccccc1 + [H]; 109.8
amino: NCNC(=O)C(N)c1ccccc1; NC[N]C(=O)C(N)c1ccccc1 + [H]; 109.8
isopropyl: CC(C)CNC(=O)C(N)c1ccccc1; CC(C)C[N]C(=O)C(N)c1ccccc1 + [H]; 109.8
trifluoromethyl: NC(C(=O)NCC(F)(F)F)c1ccccc1; NC(C(=O)[N]CC(F)(F)F)c1ccccc1 + [H]; 110.1
carbamoyl: NC(=O)CNC(=O)C(N)c1ccccc1; NC(=O)C[N]C(=O)C(N)c1ccccc1 + [H]; 110.2
ethynyl: C#CCNC(=O)C(N)c1ccccc1; C#CC[N]C(=O)C(N)c1ccccc1 + [H]; 110.4
mercapto: NC(C(=O)NCS)c1ccccc1; NC(C(=O)[N]CS)c1ccccc1 + [H]; 110.4
carboxy: NC(C(=O)NCC(=O)O)c1ccccc1; NC(C(=O)[N]CC(=O)O)c1ccccc1 + [H]; 110.5
cyano: N#CCNC(=O)C(N)c1ccccc1; N#CC[N]C(=O)C(N)c1ccccc1 + [H]; 110.6
methoxycarbonyl: COC(=O)CNC(=O)C(N)c1ccccc1; COC(=O)C[N]C(=O)C(N)c1ccccc1 + [H]; 110.6
acetyl: CC(=O)CNC(=O)C(N)c1ccccc1; CC(=O)C[N]C(=O)C(N)c1ccccc1 + [H]; 110.9
formyl: NC(C(=O)NCC=O)c1ccccc1; NC(C(=O)[N]CC=O)c1ccccc1 + [H]; 111.0
acetamido: CC(=O)NCNC(=O)C(N)c1ccccc1; CC(=O)NC[N]C(=O)C(N)c1ccccc1 + [H]; 111.0
bromo: NC(C(=O)NCBr)c1ccccc1; NC(C(=O)[N]CBr)c1ccccc1 + [H]; 111.3
methoxy: COCNC(=O)C(N)c1ccccc1; COC[N]C(=O)C(N)c1ccccc1 + [H]; 111.6
hydroxy: NC(C(=O)NCO)c1ccccc1; NC(C(=O)[N]CO)c1ccccc1 + [H]; 111.8
chloro: NC(C(=O)NCCl)c1ccccc1; NC(C(=O)[N]CCl)c1ccccc1 + [H]; 111.9
fluoro: NC(C(=O)NCF)c1ccccc1; NC(C(=O)[N]CF)c1ccccc1 + [H]; 112.2
nitro: NC(C(=O)NC[N+](=O)[O-])c1ccccc1; NC(C(=O)[N]C[N+](=O)[O-])c1ccccc1 + [H]; 113.2
acetoxy: CC(=O)OCNC(=O)C(N)c1ccccc1; CC(=O)OC[N]C(=O)C(N)c1ccccc1 + [H]; 114.0
methylsulfonyl: CS(=O)(=O)CNC(=O)C(N)c1ccccc1; CS(=O)(=O)C[N]C(=O)C(N)c1ccccc1 + [H]; 114.2

chloro: N#CN1CCN(Cl)CC1; N#CN1[CH]CN(Cl)CC1 + [H]; 95.3
acetyl: CC(=O)N1CCN(C#N)CC1; CC(=O)N1C[CH]N(C#N)CC1 + [H]; 95.4
H: N#CN1CCNCC1; N#CN1[CH]CNCC1 + [H]; 95.6
carbamoyl: N#CN1CCN(C(N)=O)CC1; N#CN1[CH]CN(C(N)=O)CC1 + [H]; 95.6
amino: N#CN1CCN(N)CC1; N#CN1[CH]CN(N)CC1 + [H]; 95.6
hydroxy: N#CN1CCN(O)CC1; N#CN1[CH]CN(O)CC1 + [H]; 95.7
bromo: N#CN1CCN(Br)CC1; N#CN1[CH]CN(Br)CC1 + [H]; 95.7
ethyl: CCN1CCN(C#N)CC1; CCN1C[CH]N(C#N)CC1 + [H]; 95.8
vinyl: C=CN1CCN(C#N)CC1; C=CN1C[CH]N(C#N)CC1 + [H]; 95.8
methoxy: CON1CCN(C#N)CC1; CON1C[CH]N(C#N)CC1 + [H]; 95.8
aminomethyl: N#CN1CCN(CN)CC1; N#CN1[CH]CN(CN)CC1 + [H]; 95.8
tert-butyl: CC(C)(C)N1CCN(C#N)CC1; CC(C)(C)N1C[CH]N(C#N)CC1 + [H]; 95.9
methyl: CN1CCN(C#N)CC1; CN1C[CH]N(C#N)CC1 + [H]; 95.9
mercapto: N#CN1CCN(S)CC1; N#CN1[CH]CN(S)CC1 + [H]; 95.9
cyclopropyl: N#CN1CCN(C2CC2)CC1; N#CN1[CH]CN(C2CC2)CC1 + [H]; 95.9
hydroxymethyl: N#CN1CCN(CO)CC1; N#CN1[CH]CN(CO)CC1 + [H]; 95.9
methoxycarbonyl: COC(=O)N1CCN(C#N)CC1; COC(=O)N1C[CH]N(C#N)CC1 + [H]; 95.9
acetamido: CC(=O)NN1CCN(C#N)CC1; CC(=O)NN1C[CH]N(C#N)CC1 + [H]; 95.9
fluoro: N#CN1CCN(F)CC1; N#CN1[CH]CN(F)CC1 + [H]; 95.9
benzyl: N#CN1CCN(Cc2ccccc2)CC1; N#CN1[CH]CN(Cc2ccccc2)CC1 + [H]; 95.9
isopropyl: CC(C)N1CCN(C#N)CC1; CC(C)N1C[CH]N(C#N)CC1 + [H]; 96.0
phenyl: N#CN1CCN(c2ccccc2)CC1; N#CN1[CH]CN(c2ccccc2)CC1 + [H]; 96.0
acetoxy: CC(=O)ON1CCN(C#N)CC1; CC(=O)ON1C[CH]N(C#N)CC1 + [H]; 96.0
dimethylamino: CN(C)N1CCN(C#N)CC1; CN(C)N1C[CH]N(C#N)CC1 + [H]; 96.0
ethynyl: C#CN1CCN(C#N)CC1; C#CN1C[CH]N(C#N)CC1 + [H]; 96.1
nitro: N#CN1CCN([N+](=O)[O-])CC1; N#CN1[CH]CN([N+](=O)[O-])CC1 + [H]; 96.1
cyano: N#CN1CCN(C#N)CC1; N#CN1[CH]CN(C#N)CC1 + [H]; 96.1
trifluoromethyl: N#CN1CCN(C(F)(F)F)CC1; N#CN1[CH]CN(C(F)(F)F)CC1 + [H]; 96.2
carboxy: N#CN1CCN(C(=O)O)CC1; N#CN1[CH]CN(C(=O)O)CC1 + [H]; 96.2
formyl: N#CN1CCN(C=O)CC1; N#CN1[CH]CN(C=O)CC1 + [H]; 96.3
methylsulfonyl: CS(=O)(=O)N1CCN(C#N)CC1; CS(=O)(=O)N1C[CH]N(C#N)CC1 + [H]; 96.7
methylthio: CSN1CCN(C#N)CC1; CSN1C[CH]N(C#N)CC1 + [H]; 97.0